## Conformers of FC(F)(F)O/C=N\CS, calculated (isolated molecules, atoms numbered as in the SMILES, hydrogens last, ±0.004 eV)

conformer: shape | relative energy (eV)
1: F1-C2-O5-C6 61°; C2-O5-C6-N7 180°; C6-N7-C8-S9 87°; N7-C8-S9-H13 64° | 0.000
2: F1-C2-O5-C6 180°; C2-O5-C6-N7 178°; C6-N7-C8-S9 83°; N7-C8-S9-H13 -76° | 0.005
3: F1-C2-O5-C6 59°; C2-O5-C6-N7 179°; C6-N7-C8-S9 -173°; N7-C8-S9-H13 -65° | 0.062
4: F1-C2-O5-C6 61°; C2-O5-C6-N7 -179°; C6-N7-C8-S9 96°; N7-C8-S9-H13 -180° | 0.097
5: F1-C2-O5-C6 -180°; C2-O5-C6-N7 -180°; C6-N7-C8-S9 180°; N7-C8-S9-H13 -179° | 0.102